**Geometry (computed, isolated molecules, Å, at the energy minimum)**

25
C8H13ClO2S
S -0.841 0.900 -1.797
C 0.248 1.234 1.805
C 1.134 0.045 2.024
H 2.113 0.219 1.563
C -0.885 0.173 -0.150
H 0.735 2.166 -2.892
C 0.721 1.724 -1.898
H -0.393 -1.459 2.036
O -0.836 -0.160 -2.767
H 0.776 2.493 -1.135
H -0.729 -2.160 -1.659
H 1.175 -2.057 1.512
H 0.250 -3.099 -0.509
H 0.993 -0.794 -0.579
C 0.083 -1.012 -0.009
H 0.352 2.082 2.470
Cl -1.961 -2.844 0.213
H -1.922 -0.181 -0.108
H -1.334 2.132 0.748
C -0.471 -2.294 -0.616
C 0.492 -1.208 1.449
C -0.685 1.273 0.852
O -1.864 1.904 -1.844
H 1.319 -0.083 3.090
H 1.530 1.005 -1.800

Structure: CS(=O)(=O)[C@@H]1C=CCC[C@H]1CCl

22
C7H11FO2S
C 1.166 -0.068 -0.533
C -0.312 0.114 -0.833
H -1.330 1.816 1.369
O 0.174 2.517 -1.718
H -2.259 -0.446 0.051
H -0.477 -0.168 -1.880
C -1.205 -0.691 0.064
H -1.237 3.448 0.655
C 1.482 -1.535 -0.337
H 1.158 -1.755 1.784
H -1.427 -2.228 1.455
C -0.759 2.473 0.719
H 2.554 -1.657 -0.193
H 1.767 0.393 -1.313
H 1.207 -2.065 -1.252
C -0.737 -1.683 0.823
H 0.271 2.554 1.042
S -0.811 1.838 -0.926
F 1.482 0.595 0.658
O -2.186 1.829 -1.340
C 0.705 -2.096 0.850
H 0.774 -3.185 0.856

Structure: CS(=O)(=O)[C@@H]1C=CCC[C@@H]1F